Tautomeric equilibria, computed (isolated molecules, 298.15 K, from a machine-learned potential, ±1.4 kJ/mol)

| tautomer A | tautomer B | ΔH (A to B) (kJ/mol) | ΔG (A to B) (kJ/mol) |
| --- | --- | --- | --- |
| CCC=NC=CO | CCC=NCC=O | -18 | -21 |